Computed conformers of O=C[C@H]1CC[C@@H](NCc2ccncc2)C[C@@H]1SCC(F)(F)F (gas phase, atoms numbered as in the SMILES, hydrogens last, machine-learned potential, ±0.4 kJ/mol)

conformer: shape, energy above the lowest (kJ/mol)
1: O1-C2-C3-C4 -127°; C5-C6-N7-C8 -60°; C6-N7-C8-C9 -66°; N7-C8-C9-C10 -42°; C15-C16-S17-C18 -178°; C2 on C3 axial; N7 on C6 equatorial; S17 on C16 axial, 0.0
2: O1-C2-C3-C4 7°; C5-C6-N7-C8 -163°; C6-N7-C8-C9 176°; N7-C8-C9-C10 -147°; C15-C16-S17-C18 159°; C2 on C3 axial; N7 on C6 equatorial; S17 on C16 axial, 0.6
3: O1-C2-C3-C4 -131°; C5-C6-N7-C8 -144°; C6-N7-C8-C9 -58°; N7-C8-C9-C10 100°; C15-C16-S17-C18 115°; C2 on C3 axial; N7 on C6 equatorial; S17 on C16 axial, 0.9
4: O1-C2-C3-C4 8°; C5-C6-N7-C8 -143°; C6-N7-C8-C9 -72°; N7-C8-C9-C10 113°; C15-C16-S17-C18 118°; C2 on C3 axial; N7 on C6 equatorial; S17 on C16 axial, 1.4
5: O1-C2-C3-C4 9°; C5-C6-N7-C8 -74°; C6-N7-C8-C9 -175°; N7-C8-C9-C10 126°; C15-C16-S17-C18 129°; C2 on C3 axial; N7 on C6 equatorial; S17 on C16 axial, 2.6